# Computed enthalpies of isomers (isolated molecules, 298.15 K)

## C5H10N2O3 (±0.5 kcal/mol)

isomer,enthalpy above the lowest of these (kcal/mol)
CCNC(=O)[C@H](N)C(=O)O,0.0
NC(=O)CCC(=O)NCO,1.1
CC(=O)NCN(C=O)CO,10.5
CC(=O)CNC(=O)[C@H](N)O,14.9
CN(C)/C=N/OC(=O)CO,70.0
CC(=O)C[C@H](N)C[N+](=O)[O-],86.3

## C19H31N3O2 (±1 kcal/mol)

isomer,enthalpy above the lowest of these (kcal/mol)
O=C(N[C@@H]1CC[C@H]2CCC[C@H]21)N[C@H]1C[C@H]1NC(=O)C1CCCCC1,0.0
C[C@H](N1CCOC[C@@H]2CCCC[C@@H]21)C1(Nc2cnoc2)CCCC1,78.9

## C6H12N2O4S (±0.2 kcal/mol)

isomer,enthalpy above the lowest of these (kcal/mol)
CS(=O)(=O)[C@H]1CCC[C@H]([N+](=O)[O-])N1,0.0
CS(=O)(=O)[C@H]1CCC[C@@H]([N+](=O)[O-])N1,0.4

## C16H11F2N3OS (±0.3 kcal/mol)

isomer,enthalpy above the lowest of these (kcal/mol)
Fc1cccc(F)c1/C=C(/OCc1ccnnc1)c1cnsc1,0.0
Fc1cccc(F)c1/C=C(\OCc1ccnnc1)c1cnsc1,0.1

## C13H12ClF3O (±0.3 kcal/mol)

isomer,enthalpy above the lowest of these (kcal/mol)
C=C[C@H](Cl)OC/C=C/c1ccc(C(F)(F)F)cc1,0.0
C=C[C@H](Cl)OC/C=C\c1ccc(C(F)(F)F)cc1,2.3

## C9H12FNOS (±0.2 kcal/mol)

isomer,enthalpy above the lowest of these (kcal/mol)
CC(=O)[C@H]1CCC[C@](F)(SC#N)C1,0.0
CC(=O)[C@H]1CCC[C@@](F)(SC#N)C1,0.1

## C11H15NO2 (±0.2 kcal/mol)

isomer,enthalpy above the lowest of these (kcal/mol)
C=C[C@H](C#CC)OC/C=C\NC(C)=O,0.0
C=C[C@H](C#CC)OC/C=C/NC(C)=O,2.0

## C10H12O2S (±0.2 kcal/mol)

isomer,enthalpy above the lowest of these (kcal/mol)
c1occ2c1SCC[C@H]1CCO[C@H]21,0.0
c1occ2c1SCC[C@H]1CCO[C@@H]21,3.5